Computed bond dissociation enthalpies (isolated molecules, 298.15 K, ±0.5 kcal/mol)

**COc1cccc(OCC(C)(C)C)c1**

bond	radicals formed	bond dissociation enthalpy (kcal/mol)
C-H	COc1cc[c]c(OCC(C)(C)C)c1 + [H]	113.7
C-H	COc1[c]ccc(OCC(C)(C)C)c1 + [H]	113.6
C-H	COc1[c]c(OCC(C)(C)C)ccc1 + [H]	113.1
C-H	COc1c[c]cc(OCC(C)(C)C)c1 + [H]	112.4
C-H	[CH2]C(C)(C)COc1cccc(OC)c1 + [H]	102.5
C-O	C[O] + CC(C)(C)COc1c[c]ccc1	101.8
C-O	COc1c[c]ccc1 + CC(C)(C)C[O]	101.6
C-H	[CH2]Oc1cccc(OCC(C)(C)C)c1 + [H]	97.6
C-H	COc1cccc(O[CH]C(C)(C)C)c1 + [H]	97.1
C-C	COc1cccc(OC[C](C)C)c1 + [CH3]	88.6
C-C	[CH2]Oc1cccc(OC)c1 + C[C](C)C	86.4
C-O	COc1cccc([O])c1 + [CH2]C(C)(C)C	67.5
C-O	[CH3] + CC(C)(C)COc1cccc([O])c1	63.8

**C#Cc1c[nH]cn1**

bond	radicals formed	bond dissociation enthalpy (kcal/mol)
C-C	[C]#C + [c]1c[nH]cn1	144.1
C-H	[C]#Cc1c[nH]cn1 + [H]	128.8
C-H	C#Cc1[c][nH]cn1 + [H]	121.2
C-H	C#Cc1c[nH][c]n1 + [H]	117.0
N-H	C#CC1=C[N]C=N1 + [H]	93.6